Calculated conformers of CC(=O)Nc1cc(F)on1 (gas phase, atoms numbered as in the SMILES, hydrogens last, machine-learned potential, ±0.4 kJ/mol):

conformer,shape,energy above the lowest (kJ/mol)
1,C1-C2-N4-C5 -179°; C2-N4-C5-C6 0°,0.00
2,C1-C2-N4-C5 -1°; C2-N4-C5-C6 -180°,13.79
3,C1-C2-N4-C5 0°; C2-N4-C5-C6 0°,16.78
4,C1-C2-N4-C5 176°; C2-N4-C5-C6 -180°,30.15